Geometry (computed, isolated molecules, Å, at the energy minimum):

FC(F)[C@H]1CC[C@@H]1Cc1ccccc1Br, C12H13BrF2

28
FC(F)[C@H]1CC[C@@H]1Cc1ccccc1Br C12H13BrF2
C 0.20 -1.66 0.33
F 0.41 -2.82 -1.69
H -0.23 -1.59 2.96
H -0.89 -1.76 0.29
H -1.13 2.84 -3.47
H 0.89 3.44 -2.17
H 0.04 1.39 2.14
H -2.46 0.38 -0.23
H 1.53 -1.41 3.12
C -0.58 1.35 0.09
Br 1.90 2.75 0.45
C 0.15 2.77 -1.76
H 0.28 -3.57 1.53
H 1.60 -0.14 0.99
F 2.08 -1.56 -1.07
C -1.93 1.57 -1.93
H 0.34 -0.83 -1.68
C 0.71 -1.52 2.41
C 0.81 -2.64 1.35
H 1.85 -2.86 1.10
C 0.60 -0.49 1.27
C 0.34 2.23 -0.49
C -0.99 2.43 -2.49
C -1.72 1.05 -0.66
H -1.31 0.32 1.79
C 0.72 -1.65 -1.07
H -2.82 1.31 -2.48
C -0.36 0.68 1.41

Rotational constants (GHz): 0.581, 0.342, 0.280

FC(F)[C@H]1CC[C@@]2(C(F)F)SCC[C@H]12, C9H12F4S

26
FC(F)[C@H]1CC[C@@]2(C(F)F)SCC[C@H]12 C9H12F4S
H -0.64 -3.42 0.79
F 2.62 -0.68 1.90
H -0.23 2.80 0.06
C -1.03 -2.40 0.76
C -1.06 1.44 -1.94
H -2.11 -2.44 0.92
F -1.45 0.47 -2.81
S -0.30 -1.45 2.17
C 0.47 -0.24 1.05
C 0.51 1.25 1.41
C 1.87 -0.77 0.77
H -0.38 1.49 1.99
C 0.00 0.91 -1.02
F -2.17 1.81 -1.24
H -1.43 0.10 0.29
H 1.45 2.35 -0.24
H -1.51 -1.78 -1.27
H 0.83 0.60 -1.65
C -0.70 -1.68 -0.56
H -0.74 2.30 -2.52
H 1.38 1.52 1.99
C -0.49 -0.24 -0.14
F 2.53 -0.02 -0.17
C 0.47 1.96 0.03
H 1.89 -1.80 0.44
H 0.20 -2.09 -1.02

Rotational constants (GHz): 0.913, 0.483, 0.407